# Conformers (calculated, gas phase, atoms numbered as in the SMILES, hydrogens last, ±0.004 eV)

## C[C@@H](O)c1nnnc(CO[C@@H]2C[C@@H]3CC[C@@H]3C[C@H]2C#N)c1C#N

conformer,shape,relative energy (eV)
1,C1-C2-O3-H28 -180°; C1-C2-C4-N5 93°; N7-C8-C9-O10 118°; C8-C9-O10-C11 -69°; C9-O10-C11-C12 -91°; hydrogen bond O3-H···N20 2.06 Å,0.000
2,C1-C2-O3-H28 -179°; C1-C2-C4-N5 92°; N7-C8-C9-O10 118°; C8-C9-O10-C11 -69°; C9-O10-C11-C12 -88°; hydrogen bond O3-H···N20 2.05 Å,0.019
3,C1-C2-O3-H28 87°; C1-C2-C4-N5 -97°; N7-C8-C9-O10 108°; C8-C9-O10-C11 -74°; C9-O10-C11-C12 -98°; hydrogen bond O3-H···N5 2.14 Å,0.065
4,C1-C2-O3-H28 90°; C1-C2-C4-N5 -97°; N7-C8-C9-O10 130°; C8-C9-O10-C11 157°; C9-O10-C11-C12 -166°; hydrogen bond O3-H···N5 2.12 Å,0.076
5,C1-C2-O3-H28 36°; C1-C2-C4-N5 94°; N7-C8-C9-O10 125°; C8-C9-O10-C11 140°; C9-O10-C11-C12 -159°; O10 on C11 equatorial; C14 on C13 axial; C15 on C16 axial; C19 on C18 equatorial,0.126

## C[C@@H](O)c1nnnc(CO[C@@H]2C[C@@H]3CC[C@H]3C[C@@H]2C#N)c1C#N

conformer,shape,relative energy (eV)
1,C1-C2-O3-H28 -150°; C1-C2-C4-N5 -1°; N7-C8-C9-O10 123°; C8-C9-O10-C11 -94°; C9-O10-C11-C12 -168°; O10 on C11 equatorial; C14 on C13 equatorial; C15 on C16 equatorial; C19 on C18 axial,0.000
2,C1-C2-O3-H28 85°; C1-C2-C4-N5 -93°; N7-C8-C9-O10 7°; C8-C9-O10-C11 -79°; C9-O10-C11-C12 -87°; O10 on C11 equatorial; C14 on C13 equatorial; C15 on C16 equatorial; C19 on C18 axial; hydrogen bond O3-H···N5 2.16 Å,0.030
3,C1-C2-O3-H28 -166°; C1-C2-C4-N5 102°; N7-C8-C9-O10 127°; C8-C9-O10-C11 148°; C9-O10-C11-C12 -167°; O10 on C11 equatorial; C14 on C13 equatorial; C15 on C16 equatorial; C19 on C18 axial,0.066
4,C1-C2-O3-H28 -169°; C1-C2-C4-N5 98°; N7-C8-C9-O10 110°; C8-C9-O10-C11 169°; C9-O10-C11-C12 -77°; O10 on C11 equatorial; C14 on C13 equatorial; C15 on C16 equatorial; C19 on C18 axial,0.089

## C[C@@H](O)c1nnnc(CO[C@@H]2C[C@H]3CC[C@H]3C[C@@H]2C#N)c1C#N

conformer,shape,relative energy (eV)
1,C1-C2-O3-H28 178°; C1-C2-C4-N5 101°; N7-C8-C9-O10 125°; C8-C9-O10-C11 -91°; C9-O10-C11-C12 -175°; hydrogen bond O3-H···N20 2.12 Å,0.000
2,C1-C2-O3-H28 91°; C1-C2-C4-N5 -98°; N7-C8-C9-O10 129°; C8-C9-O10-C11 149°; C9-O10-C11-C12 -170°; hydrogen bond O3-H···N5 2.11 Å,0.101
3,C1-C2-O3-H28 88°; C1-C2-C4-N5 -96°; N7-C8-C9-O10 -106°; C8-C9-O10-C11 60°; C9-O10-C11-C12 -179°; hydrogen bond O3-H···N5 2.14 Å,0.124
4,C1-C2-O3-H28 37°; C1-C2-C4-N5 95°; N7-C8-C9-O10 126°; C8-C9-O10-C11 145°; C9-O10-C11-C12 -164°,0.156